Electron affinities of radicals, computed (isolated molecules, 298.15 K, from a machine-learned potential, ±0.02 eV)

radical	anion	electron affinity (eV)
CC(C)(C[O])CC1CC1	CC(C)(C[O-])CC1CC1	2.038
CC(C)(C[O])CC=O	CC(C)(C[O-])CC=O	2.298
CC(C)([CH]C=O)CO	CC(C)([CH-]C=O)CO	2.363